Calculated positions (pm) and forces (nN, ±0.014), distorted molecules. Atoms in the order of the SMILES, hydrogens last

CC(C)/C=C/P

Energy above the relaxed shape: 821 zJ

17
positions, forces
C -155.9 13.5 125.7 5.089 -1.566 0.288
C -42.7 -44.0 31.7 -26.324 -31.835 20.398
C -121.6 -147.5 -55.2 6.581 -0.956 -3.132
C 37.6 28.4 -6.5 26.136 30.969 -21.196
C 171.3 49.1 -0.1 -1.523 0.926 0.108
P 280.1 183.9 -62.9 -0.437 -1.198 1.355
H -206.1 -54.7 188.0 -1.066 -2.153 0.176
H -98.9 70.9 191.5 0.531 2.764 1.795
H -216.2 65.7 63.7 -3.544 3.170 -2.429
H 22.3 -114.0 107.5 -2.417 1.121 -1.578
H -168.8 -91.3 -131.2 -1.650 0.612 -1.385
H -181.6 -223.8 -11.7 -1.167 0.278 1.682
H -41.3 -210.8 -109.9 -1.807 1.633 0.853
H -1.4 110.0 -91.9 0.558 -2.272 2.742
H 222.9 -11.6 66.6 1.639 -2.164 2.070
H 196.7 220.6 -162.6 -1.939 1.516 -1.417
H 338.3 104.4 -160.2 1.343 -0.846 -0.326

C#CCCC(=O)O[C@H](C)CC(=O)OC

Energy above the relaxed shape: 106 zJ

28
positions, forces
C -3.6 225.6 516.0 0.280 0.165 1.172
C -45.1 229.0 404.3 -1.039 0.369 -5.234
C -90.3 227.2 257.5 -0.339 -4.363 5.346
C -54.7 89.8 197.3 0.263 1.221 -0.855
C -106.7 83.4 55.3 4.091 -4.605 2.934
O -164.9 165.1 -2.0 -3.939 5.684 -3.016
O -70.7 -32.9 -0.7 0.358 -1.716 -0.946
C -101.4 -49.1 -142.1 -1.449 2.256 -0.193
C -245.6 -94.9 -160.2 0.506 -0.364 2.732
C -4.8 -146.1 -197.7 1.631 -1.400 -0.457
C 137.4 -92.5 -192.8 -1.840 -8.867 -0.240
O 168.9 17.0 -182.7 2.179 8.517 0.579
O 226.5 -196.2 -199.7 0.688 0.769 -0.104
C 365.0 -152.8 -196.0 -1.309 3.472 0.143
H 28.9 231.6 615.2 0.358 -0.120 1.034
H -46.7 301.6 201.2 1.373 2.873 -1.576
H -198.0 237.3 260.9 -0.250 0.348 -0.530
H -99.7 8.4 250.1 -0.462 -0.631 0.847
H 53.8 69.8 196.6 -0.703 0.376 -0.039
H -87.2 50.1 -190.2 -0.123 -0.933 0.535
H -269.1 -112.6 -262.7 -0.337 0.192 -1.157
H -312.9 -22.5 -112.9 0.089 -0.153 -0.678
H -258.2 -189.8 -105.7 0.022 0.368 -0.364
H -7.6 -241.4 -142.5 -0.062 0.465 -0.508
H -26.1 -166.5 -304.2 -0.140 0.034 0.756
H 388.0 -101.0 -100.3 -0.533 -0.553 -0.923
H 422.8 -239.9 -202.1 1.139 -1.821 -0.495
H 387.1 -78.9 -278.5 -0.452 -1.581 1.236